**Calculated geometry (gas phase, Å, at the energy minimum)**

NS(=O)(=O)[C@]12CCO[C@H]1SCC2, C6H11NO3S2:

Rotational constants (GHz): 1.240, 0.653, 0.578

23
NS(=O)(=O)[C@]12CCO[C@H]1SCC2
N 2.2490 -0.1941 1.5077
S 0.6798 -0.6004 1.7545
O 0.1518 0.2290 2.7923
O 0.6283 -2.0267 1.8403
C -0.1337 -0.1302 0.2318
C 0.5331 -0.7858 -0.9928
C 0.8652 0.3978 -1.9033
O 1.0412 1.4971 -1.0204
C 0.0369 1.3876 -0.0506
S -1.6021 1.9955 -0.6030
C -2.3365 0.3408 -0.6912
C -1.6195 -0.4589 0.3850
H 2.5244 0.6141 2.0451
H 2.8567 -0.9881 1.6428
H -0.1349 -1.5046 -1.4632
H 1.4415 -1.3074 -0.7024
H 1.7876 0.2754 -2.4625
H 0.0464 0.6089 -2.5969
H 0.3380 1.9803 0.8082
H -2.1947 -0.0902 -1.6821
H -3.4025 0.4230 -0.4956
H -1.9660 -0.1325 1.3653
H -1.7901 -1.5307 0.2912

COC(=O)CC(=O)C[C@H](O)C1CCC1, C10H16O4:

Rotational constants (GHz): 1.369, 0.292, 0.258

30
COC(=O)CC(=O)C[C@H](O)C1CCC1
C -1.0417 -3.2245 -3.9129
O 0.1073 -3.0884 -3.0645
C -0.1431 -2.5111 -1.8830
O -1.2299 -2.1216 -1.5426
C 1.1137 -2.4457 -1.0498
C 0.9377 -1.6599 0.2343
O 1.1170 -2.2037 1.3049
C 0.5702 -0.2035 0.1163
C 0.7553 0.5808 1.4095
O -0.0823 0.0704 2.4317
C 0.4078 2.0367 1.1960
C 0.3461 2.9792 2.4177
C -0.8648 3.6748 1.7576
C -1.0612 2.4123 0.8896
H -1.8084 -3.8123 -3.4162
H -1.4440 -2.2454 -4.1576
H -0.6854 -3.7279 -4.8034
H 1.9022 -1.9958 -1.6554
H 1.4204 -3.4610 -0.8034
H 1.1578 0.2415 -0.6922
H -0.4766 -0.1619 -0.1962
H 1.8044 0.5076 1.7237
H 0.1757 -0.8495 2.5503
H 1.0714 2.4507 0.4329
H 0.0482 2.4222 3.3034
H 1.2253 3.5808 2.6391
H -0.5511 4.5246 1.1527
H -1.6871 3.9795 2.4003
H -1.3491 2.5459 -0.1516
H -1.7359 1.7053 1.3689

N#C[C@H](Cc1ccc(N)cc1)c1ccc(F)cc1, C15H13FN2:

Rotational constants (GHz): 0.525, 0.315, 0.214

31
N#C[C@H](Cc1ccc(N)cc1)c1ccc(F)cc1
N -4.2376 -0.1497 -2.1008
C -3.3064 -0.1239 -1.4154
C -2.1024 -0.0509 -0.5813
C -1.3884 1.3023 -0.8410
C -0.2353 1.5085 0.0968
C -0.4493 1.9888 1.3883
C 0.5941 2.1167 2.2939
C 1.8953 1.7672 1.9258
N 2.9375 1.8346 2.8516
C 2.1189 1.2914 0.6328
C 1.0662 1.1648 -0.2630
C -1.1882 -1.2315 -0.8238
C -0.4193 -1.7315 0.2251
C 0.4883 -2.7626 0.0146
C 0.6130 -3.2793 -1.2615
F 1.4886 -4.2745 -1.4755
C -0.1359 -2.8101 -2.3251
C -1.0404 -1.7799 -2.0961
H -2.4287 -0.0663 0.4604
H -2.1218 2.1013 -0.7247
H -1.0494 1.3156 -1.8774
H -1.4493 2.2734 1.6935
H 0.4029 2.4913 3.2913
H 2.7997 2.5109 3.5837
H 3.8521 1.9218 2.4411
H 3.1208 1.0144 0.3310
H 1.2612 0.7841 -1.2576
H -0.5193 -1.3057 1.2147
H 1.0917 -3.1587 0.8175
H -0.0151 -3.2508 -3.3032
H -1.6435 -1.4117 -2.9156

CO/N=C/c1cc(C)nnc1NC(=O)Nc1nnon1, C9H10N8O3:

Rotational constants (GHz): 0.433, 0.199, 0.137

30
CO/N=C/c1cc(C)nnc1NC(=O)Nc1nnon1
C 2.3665 -3.6431 2.0642
O 2.1601 -2.3461 2.6225
N 1.4383 -1.5896 1.7312
C 1.2158 -0.4118 2.1840
C 0.4695 0.5817 1.4224
C 0.2690 1.8237 1.9760
C -0.4436 2.8020 1.2668
C -0.6864 4.1657 1.8332
N -0.9342 2.5556 0.0624
N -0.7530 1.3564 -0.4954
C -0.0878 0.3911 0.1241
N 0.0634 -0.8199 -0.5115
C -0.3655 -1.2744 -1.7617
O -0.1059 -2.3984 -2.1148
N -1.0724 -0.3620 -2.5031
C -1.5756 -0.6198 -3.7474
N -2.2859 0.3769 -4.3923
N -2.6411 -0.0916 -5.5021
O -2.1773 -1.3800 -5.6008
N -1.4894 -1.7076 -4.4579
H 2.9413 -4.1854 2.8074
H 1.4129 -4.1367 1.8901
H 2.9249 -3.5706 1.1335
H 1.5877 -0.1267 3.1651
H 0.6624 2.0473 2.9596
H 0.2545 4.6580 2.0766
H -1.2236 4.7667 1.1061
H -1.2768 4.1050 2.7471
H 0.5789 -1.5254 0.0018
H -1.2266 0.5589 -2.0869

CO/N=C\c1cc(C)nnc1NC(=O)Nc1nnon1, C9H10N8O3:

Rotational constants (GHz): 0.481, 0.206, 0.148

30
CO/N=C\c1cc(C)nnc1NC(=O)Nc1nnon1
C 3.8938 -1.1502 -1.1642
O 2.7135 -0.3625 -0.9926
N 3.0877 0.9414 -0.7092
C 2.0840 1.7212 -0.5566
C 0.6347 1.4517 -0.6579
C -0.1363 2.3511 -1.3527
C -1.5283 2.1856 -1.4126
C -2.3985 3.1202 -2.1924
N -2.1288 1.1990 -0.7667
N -1.4012 0.3260 -0.0688
C -0.0784 0.4087 -0.0071
N 0.6005 -0.5155 0.7606
C 0.1484 -1.5754 1.5502
O 0.9430 -2.3361 2.0468
N -1.2125 -1.6463 1.7102
C -1.8417 -2.5949 2.4668
N -3.2242 -2.6376 2.4552
N -3.5642 -3.5700 3.2246
O -2.4298 -4.1435 3.7436
N -1.3230 -3.5012 3.2444
H 4.4764 -0.7669 -1.9980
H 4.4882 -1.1415 -0.2538
H 3.5405 -2.1541 -1.3751
H 2.3716 2.7495 -0.3775
H 0.3289 3.1920 -1.8511
H -2.1591 3.0722 -3.2543
H -3.4397 2.8468 -2.0526
H -2.2526 4.1490 -1.8648
H 1.5865 -0.6049 0.5636
H -1.7794 -1.0138 1.1421